Computed deprotonation enthalpies (gas phase, 298.15 K, machine-learned potential, ±0.5 kcal/mol)

CC(=O)NCCC(C)C(C)(C)C

ion formed: atom; deprotonation enthalpy (kcal/mol)
CC(=O)[N-]CCC(C)C(C)(C)C: N; 358.1
[CH2-]C(=O)NCCC(C)C(C)(C)C: C; 377.1

COC(=O)C1COC(Br)C1

COC(=O)[C-]1COC(Br)C1: C; 359.6

O=S(=O)(O)OCB(O)O

O=S(=O)([O-])OCB(O)O: O; 303.8
O=S(=O)(O)OCB([O-])O: O; 346.7